## Deprotonation enthalpies (calculated, isolated molecules, 298.15 K, from a machine-learned potential, ±0.5 kcal/mol)

### C=Cc1ccnc(C(N)=O)c1

{"ion_formed": "C=Cc1ccnc(C([NH-])=O)c1", "atom": "N", "deprotonation_enthalpy_kcal_per_mol": 361.4}

### C=Cc1ccnc(CO)c1

{"ion_formed": "C=Cc1ccnc(C[O-])c1", "atom": "O", "deprotonation_enthalpy_kcal_per_mol": 369.0}